Conformers of C#CC[C@H](Br)CCCOC (calculated, gas phase, atoms numbered as in the SMILES, hydrogens last, machine-learned potential, ±0.004 eV)

| conformer | shape | ΔE (eV) |
| --- | --- | --- |
| 1 | C2-C3-C4-Br5 -173°; C3-C4-C6-C7 179°; C4-C6-C7-C8 53°; C6-C7-C8-O9 54°; C7-C8-O9-C10 -180° | 0.000 |
| 2 | C2-C3-C4-Br5 68°; C3-C4-C6-C7 -177°; C4-C6-C7-C8 52°; C6-C7-C8-O9 53°; C7-C8-O9-C10 179° | 0.021 |
| 3 | C2-C3-C4-Br5 -178°; C3-C4-C6-C7 53°; C4-C6-C7-C8 178°; C6-C7-C8-O9 -63°; C7-C8-O9-C10 180° | 0.033 |
| 4 | C2-C3-C4-Br5 -173°; C3-C4-C6-C7 -173°; C4-C6-C7-C8 -177°; C6-C7-C8-O9 56°; C7-C8-O9-C10 67° | 0.046 |
| 5 | C2-C3-C4-Br5 71°; C3-C4-C6-C7 -57°; C4-C6-C7-C8 -55°; C6-C7-C8-O9 -53°; C7-C8-O9-C10 -179° | 0.066 |